Enthalpies of homolysis of O=CCOC(=O)C[N+](=O)[O-], computed (gas phase, 298.15 K, from a machine-learned potential, ±0.02 eV)

bond	radicals formed	enthalpy of homolysis (eV)
C-C	formyl radical ([CH]=O) + [CH2]OC(=O)C[N+](=O)[O-]	3.534
C-O	[CH2]C=O + [O]C(=O)C[N+](=O)[O-]	3.609
C-O	[O]CC=O + O=[C]C[N+](=O)[O-]	4.330
C-C	O=[C]OCC=O + [CH2][N+](=O)[O-]	3.884
C-H	O=[C]COC(=O)C[N+](=O)[O-] + hydrogen atom ([H])	3.912
C-H	O=C[CH]OC(=O)C[N+](=O)[O-] + hydrogen atom ([H])	3.933
C-H	O=CCOC(=O)[CH][N+](=O)[O-] + hydrogen atom ([H])	4.303
C-N	[CH2]C(=O)OCC=O + O=[N+][O-]	2.233